Conformers of C(=C/N1CCCNC1)/c1cccnn1 (calculated, isolated molecules, atoms numbered as in the SMILES, hydrogens last, from a machine-learned potential, ±0.1 kcal/mol):

conformer: shape | ΔE (kcal/mol)
1: C1-C2-N3-C4 8°; C2-C1-C9-C10 -155° | 0.00
2: C1-C2-N3-C4 59°; C2-C1-C9-C10 21° | 0.06
3: C1-C2-N3-C4 -171°; C2-C1-C9-C10 19° | 0.10
4: C1-C2-N3-C4 -175°; C2-C1-C9-C10 23° | 0.37